# Conformers, computed (gas phase, atoms numbered as in the SMILES, hydrogens last, ±0.004 eV)

## N#CNc1cc([C@@H](O)c2nncs2)cc([N+](=O)[O-])c1COCN

conformer,shape,energy above the lowest (eV)
1,C2-N3-C4-C5 -3°; C5-C6-C7-O8 -12°; C6-C7-O8-H27 -175°; C6-C7-C9-N10 104°; C14-C15-N16-O17 140°; hydrogen bond N3-H···N23 1.94 Å,0.000
2,C2-N3-C4-C5 -4°; C5-C6-C7-O8 -2°; C6-C7-O8-H27 -173°; C6-C7-C9-N10 103°; C14-C15-N16-O17 43°; hydrogen bond N3-H···O21 1.87 Å,0.015
3,C2-N3-C4-C5 0°; C5-C6-C7-O8 161°; C6-C7-O8-H27 174°; C6-C7-C9-N10 170°; C14-C15-N16-O17 44°; hydrogen bond N3-H···O21 1.91 Å,0.015
4,C2-N3-C4-C5 -1°; C5-C6-C7-O8 -36°; C6-C7-O8-H27 141°; C6-C7-C9-N10 -139°; C14-C15-N16-O17 40°; hydrogen bond N3-H···O21 1.95 Å; hydrogen bond O8-H···N10 2.08 Å,0.040
5,C2-N3-C4-C5 -3°; C5-C6-C7-O8 155°; C6-C7-O8-H27 174°; C6-C7-C9-N10 -30°; C14-C15-N16-O17 41°; hydrogen bond N3-H···O21 1.84 Å,0.180

## C=C[C@@H]1CC[C@H](S)C1=O

conformer,shape,energy above the lowest (eV)
1,C1-C2-C3-C4 -12°; C5-C6-S7-H19 -163°,0.000
2,C1-C2-C3-C4 -125°; C5-C6-S7-H19 -165°,0.009
3,C1-C2-C3-C4 -3°; C5-C6-S7-H19 -156°,0.046
4,C1-C2-C3-C4 115°; C5-C6-S7-H19 -165°,0.059
5,C1-C2-C3-C4 -135°; C5-C6-S7-H19 -156°,0.069

19
C=C[C@@H]1CC[C@H](S)C1=O conformer 1, 0.000 eV
C -1.1634 -0.2101 2.5457
C -0.3796 -0.9153 1.7327
C 0.4742 -0.3306 0.6541
C 0.2555 1.1273 0.2579
C 0.8464 1.2112 -1.1558
C 0.4298 -0.1017 -1.8179
S -1.2606 0.0727 -2.4726
C 0.3684 -1.0963 -0.6641
O 0.2646 -2.2909 -0.7832
H -1.7563 -0.7005 3.3035
H -1.2369 0.8666 2.4792
H -0.3315 -1.9936 1.8244
H 1.5285 -0.4582 0.9391
H -0.8132 1.3409 0.2264
H 0.7247 1.8285 0.9444
H 1.9361 1.2468 -1.1042
H 0.5112 2.0879 -1.7069
H 1.0951 -0.4450 -2.6053
H -1.4932 -1.2398 -2.5975

19
C=C[C@@H]1CC[C@H](S)C1=O conformer 2, 0.009 eV
C -1.5261 1.2734 -2.3357
C -0.9599 1.1639 -1.1361
C -0.3911 -0.1007 -0.5865
C -0.9405 -0.5391 0.7751
C 0.1823 -1.3900 1.3828
C 1.4631 -0.6654 0.9772
S 1.7647 0.7006 2.1443
C 1.1251 -0.0328 -0.3679
O 1.9297 0.4349 -1.1318
H -1.9167 2.2167 -2.6877
H -1.6066 0.4215 -2.9978
H -0.8838 2.0345 -0.4931
H -0.5347 -0.9072 -1.3143
H -1.1202 0.3397 1.3950
H -1.8769 -1.0845 0.6854
H 0.1850 -2.3834 0.9305
H 0.0889 -1.5156 2.4599
H 2.3456 -1.2953 0.9138
H 2.6722 1.3288 1.3870

19
C=C[C@@H]1CC[C@H](S)C1=O conformer 3, 0.046 eV
C 1.3379 0.1756 -2.1331
C 0.1198 -0.2683 -1.8309
C -0.7856 0.2761 -0.7558
C -0.2060 1.3955 0.1080
C 0.5428 0.6675 1.2337
C -0.3941 -0.4868 1.5789
S 0.4115 -1.8785 2.3961
C -1.0253 -0.8634 0.2410
O -1.6028 -1.8925 0.0041
H 1.9138 -0.2939 -2.9165
H 1.7965 1.0082 -1.6186
H -0.2861 -1.1193 -2.3652
H -1.7436 0.5355 -1.2093
H -1.0227 1.9805 0.5332
H 0.4287 2.0815 -0.4477
H 1.4872 0.2661 0.8649
H 0.7523 1.3080 2.0871
H -1.2115 -0.1174 2.2060
H -0.5130 -2.7743 2.0242

19
C=C[C@@H]1CC[C@H](S)C1=O conformer 4, 0.059 eV
C -1.0248 2.0125 1.4686
C 0.0674 1.2584 1.5697
C 0.2996 -0.0608 0.8973
C 1.4316 -0.0515 -0.1414
C 1.1159 -1.2438 -1.0520
C -0.4047 -1.2206 -1.1830
S -0.8725 -0.0071 -2.4586
C -0.8864 -0.6675 0.1529
O -2.0234 -0.7382 0.5493
H -1.0759 2.9683 1.9693
H -1.8893 1.6944 0.9051
H 0.9009 1.6153 2.1653
H 0.5496 -0.8065 1.6636
H 1.3887 0.8768 -0.7108
H 2.4165 -0.1250 0.3149
H 1.4093 -2.1760 -0.5658
H 1.6259 -1.1941 -2.0125
H -0.8601 -2.1811 -1.4061
H -2.1680 0.0466 -2.1257